Conformers of CC(C)(C)[C@@H]1C[C@@H](N)[C@@H]2CCCCC[C@@H]21, calculated (gas phase, atoms numbered as in the SMILES, hydrogens last, machine-learned potential, ±0.1 kcal/mol)

conformer	shape	energy above the lowest (kcal/mol)
1	C1-C2-C5-C6 166°; C6-C7-N8-H29 172°	0.00
2	C1-C2-C5-C6 169°; C6-C7-N8-H29 52°	1.25
3	C1-C2-C5-C6 168°; C6-C7-N8-H29 -70°	2.30
4	C1-C2-C5-C6 61°; C6-C7-N8-H29 52°	3.93